Conformers (calculated, isolated molecules, atoms numbered as in the SMILES, hydrogens last, ±0.4 kJ/mol)

FC(F)(F)NCc1cccc2c1CCC[C@H]1NCCC[C@H]21

conformer	shape	ΔE (kJ/mol)
1	F1-C2-N5-C6 -74°; C2-N5-C6-C7 69°; N5-C6-C7-C8 -116°; C15 on C16 equatorial; C11 on C21 equatorial	0.0
2	F1-C2-N5-C6 176°; C2-N5-C6-C7 -177°; N5-C6-C7-C8 108°; C15 on C16 equatorial; C11 on C21 equatorial	0.9
3	F1-C2-N5-C6 174°; C2-N5-C6-C7 177°; N5-C6-C7-C8 -14°; C15 on C16 equatorial; C11 on C21 equatorial	1.8
4	F1-C2-N5-C6 179°; C2-N5-C6-C7 -168°; N5-C6-C7-C8 -100°; C15 on C16 equatorial; C11 on C21 equatorial	3.5
5	F1-C2-N5-C6 46°; C2-N5-C6-C7 69°; N5-C6-C7-C8 -113°; C15 on C16 equatorial; C11 on C21 equatorial	6.7

FC(F)(F)NCc1ncncc1OC(F)(F)F

conformer	shape	ΔE (kJ/mol)
1	F1-C2-N5-C6 52°; C2-N5-C6-C7 -86°; N5-C6-C7-N8 -32°; C11-C12-O13-C14 -87°; C12-O13-C14-F15 -178°	0.0
2	F1-C2-N5-C6 178°; C2-N5-C6-C7 -164°; N5-C6-C7-N8 25°; C11-C12-O13-C14 83°; C12-O13-C14-F15 177°	0.6
3	F1-C2-N5-C6 -59°; C2-N5-C6-C7 154°; N5-C6-C7-N8 -15°; C11-C12-O13-C14 1°; C12-O13-C14-F15 -61°	2.7
4	F1-C2-N5-C6 -52°; C2-N5-C6-C7 91°; N5-C6-C7-N8 21°; C11-C12-O13-C14 -1°; C12-O13-C14-F15 -180°	3.2